# Calculated bonds broken and formed (gas phase, 298.15 K, bond dissociation enthalpies in kJ/mol, from a machine-learned potential, ±2 kJ/mol)

OCC1CCCC(O)C1 + hydrogen fluoride (F) → OC1CCCC(F)C1 + methanol (CO): ΔH 45 kJ/mol
  broken: C-C in OCC1CCCC(O)C1 359, F-H in hydrogen fluoride (F) 570
  formed: C-F in OC1CCCC(F)C1 482, C-H in methanol (CO) 402